Computed enthalpies of homolysis (isolated molecules, 298.15 K, ±0.5 kcal/mol)

C=CC(N)C(=O)NCC(C)C

bond: radicals formed | enthalpy of homolysis (kcal/mol)
C-C: vinyl radical, [CH]=C + CC(C)CNC(=O)[CH]N | 88.5
C-N: C=C[CH]C(=O)NCC(C)C + amino radical, [NH2] | 74.1
C-C: C=C[CH]N + CC(C)CN[C]=O | 67.5
C-N: C=CC(N)[C]=O + CC(C)C[NH] | 98.5
C-N: C=CC(N)C([NH])=O + [CH2]C(C)C | 99.8
C-C: [CH2]NC(=O)C(N)C=C + isopropyl radical, C[CH]C | 81.9
C-C: C=CC(N)C(=O)NC[CH]C + methyl radical, [CH3] | 89.8
C-H: [CH]=CC(N)C(=O)NCC(C)C + hydrogen atom, [H] | 110.5
C-H: C=[C]C(N)C(=O)NCC(C)C + hydrogen atom, [H] | 109.8
C-H: C=C[C](N)C(=O)NCC(C)C + hydrogen atom, [H] | 75.4
N-H: C=CC([NH])C(=O)NCC(C)C + hydrogen atom, [H] | 101.1
N-H: C=CC(N)C(=O)[N]CC(C)C + hydrogen atom, [H] | 110.2
C-H: C=CC(N)C(=O)N[CH]C(C)C + hydrogen atom, [H] | 93.6
C-H: C=CC(N)C(=O)NC[C](C)C + hydrogen atom, [H] | 97.5
C-H: [CH2]C(C)CNC(=O)C(N)C=C + hydrogen atom, [H] | 101.8

C=CC(N)C(=O)NCC(N)=O

C-C: vinyl radical, [CH]=C + N[CH]C(=O)NCC(N)=O | 87.7
C-N: C=C[CH]C(=O)NCC(N)=O + amino radical, [NH2] | 70.1
C-C: C=C[CH]N + NC(=O)CN[C]=O | 69.0
C-N: C=CC(N)[C]=O + [NH]CC(N)=O | 98.1
C-N: C=CC(N)C([NH])=O + [CH2]C(N)=O | 97.5
C-C: [CH2]NC(=O)C(N)C=C + N[C]=O | 82.3
C-N: C=CC(N)C(=O)NC[C]=O + amino radical, [NH2] | 101.7
C-H: [CH]=CC(N)C(=O)NCC(N)=O + hydrogen atom, [H] | 110.6
C-H: C=[C]C(N)C(=O)NCC(N)=O + hydrogen atom, [H] | 110.2
C-H: C=C[C](N)C(=O)NCC(N)=O + hydrogen atom, [H] | 75.2
N-H: C=CC([NH])C(=O)NCC(N)=O + hydrogen atom, [H] | 101.5
N-H: C=CC(N)C(=O)[N]CC(N)=O + hydrogen atom, [H] | 111.6
C-H: C=CC(N)C(=O)N[CH]C(N)=O + hydrogen atom, [H] | 85.9
N-H: C=CC(N)C(=O)NCC([NH])=O + hydrogen atom, [H] | 115.1

C=CC(N)C(=O)NCC=O

C-C: vinyl radical, [CH]=C + N[CH]C(=O)NCC=O | 87.3
C-N: C=C[CH]C(=O)NCC=O + amino radical, [NH2] | 71.0
C-C: C=C[CH]N + O=[C]NCC=O | 67.8
C-N: C=CC(N)[C]=O + [NH]CC=O | 98.7
C-N: C=CC(N)C([NH])=O + [CH2]C=O | 92.1
C-C: [CH2]NC(=O)C(N)C=C + formyl radical, [CH]=O | 76.8
C-H: [CH]=CC(N)C(=O)NCC=O + hydrogen atom, [H] | 110.6
C-H: C=[C]C(N)C(=O)NCC=O + hydrogen atom, [H] | 110.1
C-H: C=C[C](N)C(=O)NCC=O + hydrogen atom, [H] | 74.7
N-H: C=CC([NH])C(=O)NCC=O + hydrogen atom, [H] | 101.4
N-H: C=CC(N)C(=O)[N]CC=O + hydrogen atom, [H] | 112.6
C-H: C=CC(N)C(=O)N[CH]C=O + hydrogen atom, [H] | 79.8
C-H: C=CC(N)C(=O)NC[C]=O + hydrogen atom, [H] | 90.6